# Calculated conformers (gas phase, atoms numbered as in the SMILES, hydrogens last, ±0.1 kcal/mol)

## O=C[C@H]1CCC[C@H]1C(F)(F)F

conformer: shape | ΔE (kcal/mol)
- 1: O1-C2-C3-C4 -12°; C6-C7-C8-F9 -66° | 0.00
- 2: O1-C2-C3-C4 128°; C6-C7-C8-F9 -178° | 1.05
- 3: O1-C2-C3-C4 3°; C6-C7-C8-F9 180° | 1.07

## O=C[C@H]1CCC[C@H]1C1CC1

- 1: O1-C2-C3-C4 -9°; C6-C7-C8-C9 -161° | 0.00
- 2: O1-C2-C3-C4 133°; C6-C7-C8-C9 -86° | 0.14
- 3: O1-C2-C3-C4 -13°; C6-C7-C8-C9 36° | 0.77
- 4: O1-C2-C3-C4 131°; C6-C7-C8-C9 -36° | 1.22
- 5: O1-C2-C3-C4 0°; C6-C7-C8-C9 22° | 1.64

## O=C[C@H]1CCC[C@@H]1C1CC1

- 1: O1-C2-C3-C4 -125°; C6-C7-C8-C9 86° | 0.00
- 2: O1-C2-C3-C4 -7°; C6-C7-C8-C9 156° | 0.53
- 3: O1-C2-C3-C4 2°; C6-C7-C8-C9 -81° | 1.25
- 4: O1-C2-C3-C4 0°; C6-C7-C8-C9 -23° | 1.69
- 5: O1-C2-C3-C4 -122°; C6-C7-C8-C9 38° | 1.81

## O=C[C@H]1CCC[C@H]1Cc1ccccc1

- 1: O1-C2-C3-C4 -95°; C6-C7-C8-C9 177°; C7-C8-C9-C10 -105° | 0.00
- 2: O1-C2-C3-C4 -15°; C6-C7-C8-C9 -67°; C7-C8-C9-C10 -80° | 0.47
- 3: O1-C2-C3-C4 -1°; C6-C7-C8-C9 -167°; C7-C8-C9-C10 -115° | 0.90
- 4: O1-C2-C3-C4 -97°; C6-C7-C8-C9 -62°; C7-C8-C9-C10 102° | 1.02
- 5: O1-C2-C3-C4 138°; C6-C7-C8-C9 -62°; C7-C8-C9-C10 -73° | 1.12

## O=C[C@H]1CCC[C@@H]1Cc1ccccc1

- 1: O1-C2-C3-C4 -1°; C6-C7-C8-C9 177°; C7-C8-C9-C10 104° | 0.00
- 2: O1-C2-C3-C4 141°; C6-C7-C8-C9 -60°; C7-C8-C9-C10 -91° | 0.35
- 3: O1-C2-C3-C4 138°; C6-C7-C8-C9 65°; C7-C8-C9-C10 -94° | 0.52
- 4: O1-C2-C3-C4 -125°; C6-C7-C8-C9 66°; C7-C8-C9-C10 -101° | 0.55
- 5: O1-C2-C3-C4 -4°; C6-C7-C8-C9 -179°; C7-C8-C9-C10 -73° | 0.69

## O=C[C@H]1CCC[C@H]1Cl

conformer: shape; ΔE (kcal/mol)
- 1: O1-C2-C3-C4 13°; 0.00
- 2: O1-C2-C3-C4 -5°; 0.69
- 3: O1-C2-C3-C4 113°; 1.66